# Calculated deprotonation enthalpies (gas phase, 298.15 K, ±0.02 eV)

## CC(=O)NCOC(=O)C(N)C1CC1

| ion formed | atom | deprotonation enthalpy (eV) |
| --- | --- | --- |
| CC(=O)[N-]COC(=O)C(N)C1CC1 | N | 15.159 |
| [CH2-]C(=O)NCOC(=O)C(N)C1CC1 | C | 15.880 |
| CC(=O)NCOC(=O)[C-](N)C1CC1 | C | 16.002 |
| CC(=O)NCOC(=O)C([NH-])C1CC1 | N | 16.428 |

## CC(=O)NCOC(=O)C(N)CO

| ion formed | atom | deprotonation enthalpy (eV) |
| --- | --- | --- |
| CC(=O)[N-]COC(=O)C(N)CO | N | 15.131 |
| CC(=O)NCOC(=O)[C-](N)CO | C | 15.427 |
| [CH2-]C(=O)NCOC(=O)C(N)CO | C | 15.690 |

## CC(=O)NCOC(=O)C(N)Cc1ccccc1

| ion formed | atom | deprotonation enthalpy (eV) |
| --- | --- | --- |
| CC(=O)[N-]COC(=O)C(N)Cc1ccccc1 | N | 15.010 |
| CC(=O)NCOC(=O)[C-](N)Cc1ccccc1 | C | 15.502 |
| [CH2-]C(=O)NCOC(=O)C(N)Cc1ccccc1 | C | 15.720 |
| CC(=O)NCOC(=O)C([NH-])Cc1ccccc1 | N | 16.453 |